Calculated geometry (isolated molecules, Å, at the energy minimum)

35
C13H20N2
C -0.57 1.90 0.78
C -2.28 2.92 -0.60
C -0.24 -2.07 -1.42
C -2.87 2.00 1.54
H -0.34 -3.08 -1.81
C 0.85 1.44 0.96
H -2.56 3.43 -1.51
H 3.80 -1.94 -0.40
C -0.96 2.55 -0.39
H 2.83 -0.43 1.31
C 2.77 -1.58 -0.51
H 3.21 0.50 -0.14
H -0.67 -0.62 0.81
H 1.06 1.27 2.01
H -2.07 -1.62 -2.22
C 1.80 -2.66 -0.03
H -0.21 2.78 -1.15
H -1.51 -0.47 -1.23
N -1.58 -1.48 -1.35
H 0.88 0.35 -0.88
H -4.27 2.93 0.21
C -1.54 1.63 1.74
H 1.88 -3.55 -0.66
H 2.62 -1.39 -1.58
C -3.25 2.65 0.37
C 2.57 -0.28 0.26
H 0.43 -1.53 -2.09
H -0.26 -2.88 0.54
H -1.26 1.13 2.66
H 2.07 -2.95 0.99
C 0.36 -2.17 -0.01
N 0.29 -0.92 0.74
H -3.61 1.78 2.29
H 1.54 2.21 0.59
C 1.11 0.15 0.19

Structure: NC[C@H]1CCC[C@H](Cc2ccccc2)N1